# Isomers of C9H12O2, computed (gas phase, 298.15 K, ±0.2 kcal/mol)

{"isomer": "C=CCC(=O)/C=C(/O)C1CC1", "relative_enthalpy_kcal_per_mol": 13.0}
{"isomer": "C=CCC(=O)/C=C(\\O)C1CC1", "relative_enthalpy_kcal_per_mol": 0.0}